**Conformers (computed, isolated molecules, atoms numbered as in the SMILES, hydrogens last, ±0.004 eV)**

N[C@@]1(CCc2ccc3ccccc3c2)c2ncoc2S[C@H]1S:

| conformer | shape | ΔE (eV) |
| --- | --- | --- |
| 1 | H23-N1-C2-C3 30°; N1-C2-C3-C4 -176°; C2-C3-C4-C5 -62°; C3-C4-C5-C6 -76°; S20-C21-S22-H38 71° | 0.000 |
| 2 | H23-N1-C2-C3 -92°; N1-C2-C3-C4 66°; C2-C3-C4-C5 -67°; C3-C4-C5-C6 112°; S20-C21-S22-H38 72° | 0.016 |
| 3 | H23-N1-C2-C3 34°; N1-C2-C3-C4 58°; C2-C3-C4-C5 180°; C3-C4-C5-C6 77°; S20-C21-S22-H38 67° | 0.022 |
| 4 | H23-N1-C2-C3 34°; N1-C2-C3-C4 173°; C2-C3-C4-C5 -175°; C3-C4-C5-C6 77°; S20-C21-S22-H38 68° | 0.026 |
| 5 | H23-N1-C2-C3 -86°; N1-C2-C3-C4 172°; C2-C3-C4-C5 -176°; C3-C4-C5-C6 -78°; S20-C21-S22-H38 69° | 0.029 |

N[C@@]1(CNc2cccc(CCO)c2)OCCS1:

| conformer | shape | ΔE (eV) |
| --- | --- | --- |
| 1 | H18-N1-C2-C3 -55°; N1-C2-C3-N4 65°; C2-C3-N4-C5 -177°; C3-N4-C5-C6 18°; C8-C9-C10-C11 82° | 0.000 |
| 2 | H18-N1-C2-C3 -179°; N1-C2-C3-N4 65°; C2-C3-N4-C5 -177°; C3-N4-C5-C6 19°; C8-C9-C10-C11 -94° | 0.008 |
| 3 | H18-N1-C2-C3 173°; N1-C2-C3-N4 173°; C2-C3-N4-C5 179°; C3-N4-C5-C6 165°; C8-C9-C10-C11 -85° | 0.030 |
| 4 | H18-N1-C2-C3 -58°; N1-C2-C3-N4 67°; C2-C3-N4-C5 -84°; C3-N4-C5-C6 -22°; C8-C9-C10-C11 -94° | 0.033 |
| 5 | H18-N1-C2-C3 180°; N1-C2-C3-N4 -173°; C2-C3-N4-C5 -175°; C3-N4-C5-C6 19°; C8-C9-C10-C11 83° | 0.086 |